C56 fullerenes with a closed shell (from a machine-learned potential, ±0.17 eV), calculated

| cage | pairs of pentagons that share an edge | roundness (shortest over longest axis) | energy above the lowest C56 cage with a closed shell (eV) |
| --- | --- | --- | --- |
| C56 no. 527 | 6 | 0.81 | 1.81 |
| C56 no. 904 | 6 | 0.83 | 2.19 |
| C56 no. 555 | 7 | 0.78 | 2.83 |
| C56 no. 874 | 7 | 0.81 | 2.86 |
| C56 no. 518 | 7 | 0.83 | 3.03 |
| C56 no. 850 | 7 | 0.80 | 3.75 |
| C56 no. 722 | 7 | 0.72 | 3.81 |
| C56 no. 640 | 7 | 0.73 | 3.85 |
| C56 no. 805 | 7 | 0.71 | 3.91 |
| C56 no. 472 | 8 | 0.72 | 4.42 |
| C56 no. 689 | 8 | 0.69 | 4.51 |
| C56 no. 222 | 8 | 0.70 | 4.74 |
| C56 no. 249 | 8 | 0.64 | 4.78 |
| C56 no. 620 | 9 | 0.72 | 5.10 |
| C56 no. 478 | 9 | 0.70 | 5.22 |
| C56 no. 277 | 10 | 0.70 | 5.33 |
| C56 no. 458 | 10 | 0.67 | 5.46 |
| C56 no. 282 | 10 | 0.70 | 5.51 |
| C56 no. 147 | 10 | 0.69 | 5.57 |
| C56 no. 57 | 10 | 0.63 | 5.60 |
| C56 no. 244 | 9 | 0.65 | 5.96 |
| C56 no. 226 | 10 | 0.61 | 6.18 |
| C56 no. 161 | 10 | 0.67 | 6.21 |
| C56 no. 202 | 10 | 0.62 | 6.36 |
| C56 no. 391 | 11 | 0.70 | 6.86 |
| C56 no. 80 | 11 | 0.61 | 7.55 |
| C56 no. 72 | 12 | 0.61 | 7.98 |
| C56 no. 14 | 12 | 0.56 | 8.10 |
| C56 no. 13 | 13 | 0.54 | 9.11 |
| C56 no. 12 | 13 | 0.55 | 9.24 |

---

C58 fullerenes with a closed shell (±4 kcal/mol)

| cage | pairs of pentagons that share an edge | roundness (shortest over longest axis) | energy above the lowest C58 cage with a closed shell (kcal/mol) |
| --- | --- | --- | --- |
| C58 no. 689 | 9 | 0.70 | 132.0 |
| C58 no. 276 | 10 | 0.63 | 168.2 |
| C58 no. 5 | 12 | 0.55 | 185.6 |
| C58 no. 768 | 7 | 0.69 | 69.4 |
| C58 no. 968 | 9 | 0.66 | 113.6 |
| C58 no. 817 | 7 | 0.70 | 80.7 |
| C58 no. 398 | 9 | 0.65 | 128.7 |
| C58 no. 939 | 7 | 0.74 | 64.1 |
| C58 no. 117 | 9 | 0.64 | 108.8 |
| C58 no. 1122 | 7 | 0.76 | 74.4 |
| C58 no. 735 | 8 | 0.76 | 97.2 |
| C58 no. 415 | 8 | 0.70 | 91.7 |
| C58 no. 92 | 9 | 0.67 | 106.5 |
| C58 no. 1017 | 7 | 0.78 | 65.3 |
| C58 no. 244 | 11 | 0.58 | 163.4 |
| C58 no. 204 | 10 | 0.59 | 137.2 |
| C58 no. 977 | 6 | 0.69 | 70.1 |
| C58 no. 908 | 8 | 0.76 | 92.8 |
| C58 no. 201 | 11 | 0.69 | 136.5 |
| C58 no. 818 | 6 | 0.75 | 43.7 |

---

C60 fullerenes with a closed shell (from a machine-learned potential, ±4 kcal/mol)

cage,pairs of pentagons that share an edge,roundness (shortest over longest axis),energy above the lowest C60 cage with a closed shell (kcal/mol)
C60 no. 1603,5,0.78,101.9
C60 no. 804,5,0.76,113.8
C60 no. 1523,5,0.76,115.7
C60 no. 1165,6,0.76,134.8
C60 no. 716,7,0.68,150.3
C60 no. 1305,7,0.76,153.5
C60 no. 915,8,0.82,162.0
C60 no. 918,8,0.71,181.0
C60 no. 1612,8,0.77,183.4
C60 no. 1415,7,0.67,185.5
C60 no. 600,9,0.70,198.3
C60 no. 309,9,0.60,206.3

---

Isomers of C54 with a closed shell (from a machine-learned potential, ±0.17 eV)

| cage | pairs of pentagons that share an edge | roundness (shortest over longest axis) | energy above the lowest C54 cage with a closed shell (eV) |
| --- | --- | --- | --- |
| C54 no. 354 | 7 | 0.80 | 2.40 |
| C54 no. 326 | 8 | 0.78 | 3.36 |
| C54 no. 306 | 8 | 0.75 | 3.55 |
| C54 no. 409 | 8 | 0.72 | 3.57 |
| C54 no. 383 | 8 | 0.77 | 3.58 |
| C54 no. 332 | 9 | 0.79 | 4.39 |
| C54 no. 151 | 9 | 0.70 | 4.39 |
| C54 no. 321 | 9 | 0.75 | 4.80 |
| C54 no. 271 | 9 | 0.70 | 4.81 |
| C54 no. 230 | 9 | 0.68 | 5.00 |
| C54 no. 467 | 9 | 0.69 | 5.08 |
| C54 no. 161 | 9 | 0.65 | 5.11 |
| C54 no. 190 | 10 | 0.69 | 5.30 |
| C54 no. 73 | 10 | 0.69 | 5.48 |
| C54 no. 289 | 11 | 0.72 | 5.57 |
| C54 no. 124 | 10 | 0.64 | 5.67 |
| C54 no. 196 | 10 | 0.63 | 6.09 |
| C54 no. 78 | 11 | 0.69 | 6.21 |
| C54 no. 118 | 13 | 0.68 | 7.34 |
| C54 no. 24 | 12 | 0.56 | 8.32 |

---

Isomers of C58 with a closed shell (from a machine-learned potential, ±0.17 eV)

cage         pairs of pentagons that share an edge  roundness (shortest over longest axis)  energy above the lowest C58 cage with a closed shell (eV)
C58 no. 191  10                                     0.68                                    6.30
C58 no. 345  10                                     0.57                                    7.70
C58 no. 24   13                                     0.56                                    8.66
C58 no. 10   14                                     0.52                                    9.62

---

Isomers of C60 with a closed shell (machine-learned potential, ±0.17 eV)

C60 no. 1049: pairs of pentagons that share an edge 9; roundness (shortest over longest axis) 0.66; energy above the lowest C60 cage with a closed shell 9.57 eV. C60 no. 1367: pairs of pentagons that share an edge 9; roundness (shortest over longest axis) 0.76; energy above the lowest C60 cage with a closed shell 8.28 eV. C60 no. 36: pairs of pentagons that share an edge 12; roundness (shortest over longest axis) 0.56; energy above the lowest C60 cage with a closed shell 11.59 eV. C60 no. 651: pairs of pentagons that share an edge 10; roundness (shortest over longest axis) 0.58; energy above the lowest C60 cage with a closed shell 11.49 eV. C60 no. 1132: pairs of pentagons that share an edge 9; roundness (shortest over longest axis) 0.60; energy above the lowest C60 cage with a closed shell 9.59 eV. C60 no. 1339: pairs of pentagons that share an edge 8; roundness (shortest over longest axis) 0.82; energy above the lowest C60 cage with a closed shell 7.86 eV. C60 no. 1014: pairs of pentagons that share an edge 7; roundness (shortest over longest axis) 0.74; energy above the lowest C60 cage with a closed shell 7.34 eV. C60 no. 670: pairs of pentagons that share an edge 8; roundness (shortest over longest axis) 0.70; energy above the lowest C60 cage with a closed shell 8.04 eV. C60 no. 292: pairs of pentagons that share an edge 10; roundness (shortest over longest axis) 0.57; energy above the lowest C60 cage with a closed shell 9.89 eV. C60 no. 1713: pairs of pentagons that share an edge 5; roundness (shortest over longest axis) 0.92; energy above the lowest C60 cage with a closed shell 4.46 eV. C60 no. 376: pairs of pentagons that share an edge 10; roundness (shortest over longest axis) 0.60; energy above the lowest C60 cage with a closed shell 10.08 eV. C60 no. 1802: pairs of pentagons that share an edge 5; roundness (shortest over longest axis) 0.90; energy above the lowest C60 cage with a closed shell 4.19 eV.